Conformers of O=S1(=O)CCC=C1c1cccs1 (computed, isolated molecules, atoms numbered as in the SMILES, hydrogens last, ±0.1 kcal/mol)

conformer: shape | energy above the lowest (kcal/mol)
1: C6-C7-C8-C9 166° | 0.00
2: C6-C7-C8-C9 -30° | 1.40